Relaxed molecules, calculated positions (Å). Atoms in no particular order

25
C7H13O4P
H -1.354 -1.716 2.634
H 2.407 0.382 -0.166
H 0.033 0.002 -4.164
H -0.244 2.254 2.910
O -1.420 0.424 4.187
P 1.679 -0.250 -2.395
C -0.459 1.425 2.244
H 0.849 1.148 -0.551
O -1.634 -0.750 0.818
H -0.527 0.795 -2.676
O 0.461 -1.558 1.062
H 2.348 1.773 -1.255
H 0.361 -2.281 -2.427
C -1.801 -0.810 2.236
C 0.699 -1.614 -1.636
H -2.875 -0.828 2.402
H 0.474 0.990 1.883
O -0.499 -1.180 -0.957
H 0.720 1.552 -3.690
C 0.338 0.605 -3.310
C -0.458 -1.202 0.370
C -1.227 0.377 2.995
H 1.325 -2.170 -0.941
C 1.824 0.868 -0.949
H -1.021 1.766 1.376

Bonds of each atom but hydrogen, with their lengths:
O5: C22 1.208
P6: C15 1.843, C20 1.835, C24 1.834
C7: H4 1.085, H17 1.091, C22 1.501, H25 1.089
O9: C14 1.429, C21 1.337
O11: C21 1.204
C14: H1 1.086, O9 1.429, H16 1.087, C22 1.521
C15: P6 1.843, H13 1.088, O18 1.444, H23 1.088
O18: C15 1.444, C21 1.328
C20: H3 1.089, P6 1.835, H10 1.089, H19 1.090
C21: O9 1.337, O11 1.204, O18 1.328
C22: O5 1.208, C7 1.501, C14 1.521
C24: H2 1.090, P6 1.834, H8 1.090, H12 1.090

Double bonds: O5=C22, O11=C21

SMILES: CC(=O)COC(=O)OCP(C)C

Atoms in the order of the SMILES: C7, C22, O5, C14, O9, C21, O11, O18, C15, P6, C20, C24


18
C4H11NO2
H 1.533 3.181 0.357
H -1.162 -1.267 1.382
H -1.410 -1.672 -0.323
H -1.269 1.150 0.692
H -0.532 2.992 -0.832
O 0.844 -0.576 -1.198
H 1.127 -1.495 -1.110
C 0.131 2.170 -0.549
C -0.651 -1.485 0.439
H -1.381 0.741 -1.027
C -0.686 0.945 -0.209
O 0.887 2.521 0.608
C 0.172 -0.282 0.014
H 0.906 -0.062 0.799
N 0.227 -2.655 0.496
H 0.792 1.948 -1.389
H -0.306 -3.512 0.503
H 0.779 -2.642 1.344

Bonds of each atom but hydrogen, with their lengths:
O6: H7 0.966, C13 1.417
C8: H5 1.093, C11 1.511, O12 1.426, H16 1.092
C9: H2 1.094, H3 1.092, C13 1.518, N15 1.464
C11: H4 1.093, C8 1.511, H10 1.093, C13 1.514
O12: H1 0.957, C8 1.426
C13: O6 1.417, C9 1.518, C11 1.514, H14 1.097
N15: C9 1.464, H17 1.009, H18 1.012

SMILES: NC[C@@H](O)CCO

Atoms in the order of the SMILES: N15, C9, C13, O6, C11, C8, O12